Calculated bonds broken and formed (isolated molecules, 298.15 K, bond dissociation enthalpies in kJ/mol, from a machine-learned potential, ±2 kJ/mol)

CCCCC(F)(F)F + hydrogen sulfide, S → CCC(S)CC(F)(F)F + hydrogen, [H][H]: ΔH 60 kJ/mol
  broken: C-H in CCCCC(F)(F)F 418, S-H in hydrogen sulfide, S 380
  formed: C-S in CCC(S)CC(F)(F)F 303, H-H in hydrogen, [H][H] 435